## Calculated conformers of C(=N/c1ccccc1)/[C@@H]1CC[C@@H]2CCC[C@H]2C1 (isolated molecules, atoms numbered as in the SMILES, hydrogens last, ±0.004 eV)

conformer  shape                                                                                              relative energy (eV)
1          C1-N2-C3-C4 90°; N2-C1-C9-C10 -141°; C1 on C9 axial; C13 on C12 equatorial; C15 on C16 equatorial  0.000
2          C1-N2-C3-C4 100°; N2-C1-C9-C10 -127°                                                               0.158
3          C1-N2-C3-C4 -84°; N2-C1-C9-C10 -133°                                                               0.159
4          C1-N2-C3-C4 -95°; N2-C1-C9-C10 -117°                                                               0.163